**Geometry and vibrations (computed, gas phase, Å, at the energy minimum)**

**CN(C)C/C(CF)=N/O, C5H11FN2O**

20
CN(C)C/C(CF)=N/O
C -1.123 0.136 2.205
N -0.245 -0.151 1.085
C 0.018 -1.577 1.003
C -0.825 0.343 -0.157
C 0.229 0.421 -1.217
C 1.370 1.379 -1.034
F 0.946 2.470 -0.295
N 0.132 -0.385 -2.202
O 1.218 -0.246 -3.087
H -0.663 -0.220 3.124
H -2.105 -0.350 2.101
H -1.273 1.211 2.287
H 0.674 -1.791 0.162
H -0.907 -2.161 0.871
H 0.508 -1.906 1.917
H -1.648 -0.289 -0.519
H -1.211 1.345 0.026
H 2.182 0.897 -0.490
H 1.734 1.734 -1.994
H 0.989 -0.862 -3.785

Harmonic vibrations (cm^-1): 47, 60, 74, 126, 224, 252, 268, 289, 327, 362, 390, 409, 451, 476, 572, 660, 828, 870, 948, 1019, 1030, 1064, 1072, 1090, 1124, 1177, 1213, 1273, 1295, 1308, 1314, 1377, 1401, 1428, 1444, 1472, 1489, 1493, 1496, 1506, 1507, 1518, 1718, 2943, 2948, 2975, 3072, 3080, 3084, 3099, 3129, 3132, 3143, 3849
Zero-point energy: 442 kJ/mol
Entropy at 298.15 K (vibrations below 60 cm^-1 counted as 60): 421.1 J/(mol K)
Rotational constants (GHz): 2.214, 1.110, 0.838

**C=C(C)C/N=C(/COC(C)=O)OC, C9H15NO3**

28
C=C(C)C/N=C(/COC(C)=O)OC
C -0.308 0.520 3.751
C -0.516 0.806 2.465
C -1.863 1.167 1.920
C 0.616 0.804 1.478
N 0.319 -0.089 0.362
C 1.184 -0.186 -0.548
C 0.955 -1.083 -1.743
O -0.321 -1.686 -1.680
C -1.347 -0.858 -1.985
C -2.656 -1.504 -1.659
O -1.193 0.238 -2.454
O 2.365 0.487 -0.486
C 3.237 0.463 -1.612
H -1.115 0.546 4.471
H 0.676 0.253 4.113
H -1.841 2.161 1.469
H -2.146 0.469 1.132
H -2.621 1.153 2.699
H 0.765 1.820 1.094
H 1.545 0.510 1.970
H 1.670 -1.903 -1.741
H 1.060 -0.516 -2.667
H -2.741 -1.571 -0.576
H -2.688 -2.514 -2.060
H -3.467 -0.906 -2.059
H 4.116 1.022 -1.312
H 2.780 0.948 -2.474
H 3.534 -0.553 -1.870

Harmonic vibrations (cm^-1): 14, 39, 49, 62, 83, 98, 108, 115, 176, 200, 211, 229, 262, 309, 321, 388, 407, 440, 509, 551, 573, 588, 623, 692, 720, 845, 860, 868, 912, 954, 993, 1009, 1045, 1054, 1070, 1072, 1075, 1116, 1137, 1177, 1186, 1244, 1260, 1284, 1323, 1324, 1375, 1406, 1412, 1432, 1451, 1468, 1476, 1481, 1484, 1487, 1487, 1502, 1514, 1518, 1711, 1756, 1812, 3002, 3032, 3041, 3062, 3064, 3072, 3097, 3116, 3127, 3129, 3140, 3142, 3162, 3182, 3228
Zero-point energy: 616 kJ/mol
Entropy at 298.15 K (vibrations below 60 cm^-1 counted as 60): 524.7 J/(mol K)
Rotational constants (GHz): 0.837, 0.605, 0.393

**Fc1csnc1OC(F)(F)F, C4HF4NOS**

12
Fc1csnc1OC(F)(F)F
F -0.137 2.038 1.455
C -0.692 0.894 1.080
C -1.856 0.372 1.549
S -2.126 -1.107 0.748
N -0.761 -1.049 -0.175
C -0.113 0.043 0.102
O 1.062 0.416 -0.476
C 1.627 -0.406 -1.408
F 2.740 0.184 -1.796
F 1.927 -1.594 -0.909
F 0.846 -0.576 -2.463
H -2.517 0.784 2.292

Harmonic vibrations (cm^-1): 33, 75, 125, 225, 229, 314, 346, 448, 486, 500, 534, 572, 626, 681, 706, 709, 796, 809, 864, 913, 954, 1173, 1227, 1246, 1258, 1298, 1453, 1528, 1622, 3264
Zero-point energy: 150 kJ/mol
Entropy at 298.15 K (vibrations below 60 cm^-1 counted as 60): 400.3 J/(mol K)
Rotational constants (GHz): 1.778, 0.667, 0.529